# Conformers (computed, gas phase, atoms numbered as in the SMILES, hydrogens last, ±0.4 kJ/mol)

## N#Cc1nc(CO)c[nH]1

| conformer | shape | relative energy (kJ/mol) |
| --- | --- | --- |
| 1 | N4-C5-C6-O7 58°; C5-C6-O7-H12 -52° | 0.0 |
| 2 | N4-C5-C6-O7 179°; C5-C6-O7-H12 179° | 1.9 |
| 3 | N4-C5-C6-O7 164°; C5-C6-O7-H12 -70° | 2.6 |

14
N#Cc1nc(CO)c[nH]1 conformer 1, 0.0 kJ/mol
N -2.60 -2.55 -1.87
C -1.89 -1.86 -1.26
C -1.06 -1.02 -0.47
N 0.05 -0.44 -0.86
C 0.49 0.27 0.23
C 1.74 1.08 0.13
O 1.66 2.04 -0.91
C -0.37 0.11 1.28
N -1.36 -0.72 0.82
H 2.59 0.41 -0.03
H 1.91 1.63 1.05
H 1.39 1.57 -1.70
H -0.38 0.51 2.27
H -2.17 -1.04 1.33

14
N#Cc1nc(CO)c[nH]1 conformer 2, 1.9 kJ/mol
N 2.79 -1.29 3.01
C 2.06 -0.94 2.18
C 1.22 -0.50 1.12
N -0.09 -0.35 1.18
C -0.45 0.08 -0.07
C -1.87 0.37 -0.40
O -1.91 0.80 -1.75
C 0.64 0.18 -0.89
N 1.71 -0.20 -0.11
H -2.25 1.15 0.27
H -2.47 -0.53 -0.25
H -2.82 0.98 -1.99
H 0.74 0.48 -1.91
H 2.67 -0.24 -0.39

14
N#Cc1nc(CO)c[nH]1 conformer 3, 2.6 kJ/mol
N -4.25 0.21 0.06
C -3.09 0.19 0.04
C -1.67 0.19 -0.05
N -0.84 -0.34 0.83
C 0.41 -0.10 0.32
C 1.64 -0.54 1.05
O 2.78 -0.52 0.21
C 0.33 0.59 -0.86
N -1.01 0.76 -1.09
H 1.47 -1.52 1.48
H 1.86 0.15 1.86
H 2.69 -1.23 -0.43
H 1.08 0.95 -1.53
H -1.43 1.22 -1.88

## NC(=O)c1c[nH]c(C(N)=O)n1

| conformer | shape | relative energy (kJ/mol) |
| --- | --- | --- |
| 1 | H12-N1-C2-O3 -1°; N1-C2-C4-C5 180°; N6-C7-C8-N9 180°; C7-C8-N9-H16 -180° | 0.0 |
| 2 | H12-N1-C2-O3 -10°; N1-C2-C4-C5 21°; N6-C7-C8-N9 179°; C7-C8-N9-H16 -179° | 25.8 |

17
NC(=O)c1c[nH]c(C(N)=O)n1 conformer 1, 0.0 kJ/mol
N -0.90 -2.84 0.22
C -1.53 -1.81 0.83
O -2.52 -1.92 1.52
C -0.90 -0.49 0.57
C -1.34 0.72 1.05
N -0.46 1.64 0.56
C 0.45 0.97 -0.18
C 1.54 1.71 -0.85
N 2.38 0.94 -1.56
O 1.63 2.92 -0.74
N 0.22 -0.32 -0.20
H -1.25 -3.77 0.36
H -0.08 -2.67 -0.33
H -2.18 0.97 1.68
H -0.45 2.64 0.70
H 3.15 1.36 -2.04
H 2.24 -0.06 -1.59

17
NC(=O)c1c[nH]c(C(N)=O)n1 conformer 2, 25.8 kJ/mol
N -2.31 2.01 1.35
C -1.44 0.99 1.64
O -1.37 0.48 2.74
C -0.55 0.60 0.52
C -0.20 1.35 -0.59
N 0.66 0.56 -1.30
C 0.80 -0.60 -0.61
C 1.68 -1.67 -1.12
N 1.74 -2.75 -0.32
O 2.28 -1.53 -2.17
N 0.09 -0.61 0.49
H -2.99 2.20 2.06
H -2.61 2.13 0.40
H -0.46 2.34 -0.90
H 1.14 0.76 -2.16
H 2.32 -3.52 -0.58
H 1.21 -2.75 0.54